# Computed conformers (isolated molecules, atoms numbered as in the SMILES, hydrogens last, ±0.004 eV)

## O=C1[C@@H](S)CC[C@@H]1[N+](=O)[O-]

conformer,shape,relative energy (eV)
1,C2-C3-S4-H12 -57°; C6-C7-N8-O9 -49°,0.000
2,C2-C3-S4-H12 -38°; C6-C7-N8-O9 125°,0.040
3,C2-C3-S4-H12 159°; C6-C7-N8-O9 109°,0.103
4,C2-C3-S4-H12 66°; C6-C7-N8-O9 -44°,0.103
5,C2-C3-S4-H12 179°; C6-C7-N8-O9 122°,0.107

## CCOC(=O)c1cccc(NC(C)=O)c1

conformer,shape,relative energy (eV)
1,C1-C2-O3-C4 -180°; C2-O3-C4-O5 0°; O3-C4-C6-C7 1°; C9-C10-N11-C12 3°; C10-N11-C12-C13 178°,0.000
2,C1-C2-O3-C4 -82°; C2-O3-C4-O5 -1°; O3-C4-C6-C7 -2°; C9-C10-N11-C12 3°; C10-N11-C12-C13 177°,0.006
3,C1-C2-O3-C4 -180°; C2-O3-C4-O5 0°; O3-C4-C6-C7 -179°; C9-C10-N11-C12 3°; C10-N11-C12-C13 177°,0.019
4,C1-C2-O3-C4 83°; C2-O3-C4-O5 1°; O3-C4-C6-C7 -178°; C9-C10-N11-C12 2°; C10-N11-C12-C13 178°,0.024
5,C1-C2-O3-C4 176°; C2-O3-C4-O5 -1°; O3-C4-C6-C7 176°; C9-C10-N11-C12 178°; C10-N11-C12-C13 179°,0.036

## COCOC(=S)CC(=O)O

conformer,shape,relative energy (eV)
1,C1-O2-C3-O4 -72°; O2-C3-O4-C5 171°; C3-O4-C5-S6 7°; O4-C5-C7-C8 71°; C5-C7-C8-O9 -3°,0.000
2,C1-O2-C3-O4 65°; O2-C3-O4-C5 76°; C3-O4-C5-S6 7°; O4-C5-C7-C8 72°; C5-C7-C8-O9 0°,0.023
3,C1-O2-C3-O4 73°; O2-C3-O4-C5 -179°; C3-O4-C5-S6 3°; O4-C5-C7-C8 77°; C5-C7-C8-O9 3°,0.042
4,C1-O2-C3-O4 -70°; O2-C3-O4-C5 178°; C3-O4-C5-S6 4°; O4-C5-C7-C8 57°; C5-C7-C8-O9 -141°,0.047
5,C1-O2-C3-O4 -71°; O2-C3-O4-C5 176°; C3-O4-C5-S6 4°; O4-C5-C7-C8 89°; C5-C7-C8-O9 149°,0.054

## FCN1CCN=N1

conformer,shape,relative energy (eV)
1,F1-C2-N3-C4 55°,0.000
2,F1-C2-N3-C4 -92°,0.111

## N[C@@H](CO)c1nc(Cl)n[nH]1

conformer,shape,relative energy (eV)
1,H11-N1-C2-C3 74°; N1-C2-C3-O4 61°; C2-C3-O4-H16 78°; N1-C2-C5-N6 -152°,0.000
2,H11-N1-C2-C3 77°; N1-C2-C3-O4 56°; C2-C3-O4-H16 -47°; N1-C2-C5-N6 86°; hydrogen bond O4-H···N1 2.25 Å; hydrogen bond N10-H···O4 2.17 Å,0.032
3,H11-N1-C2-C3 44°; N1-C2-C3-O4 -62°; C2-C3-O4-H16 179°; N1-C2-C5-N6 166°,0.078
4,H11-N1-C2-C3 149°; N1-C2-C3-O4 -175°; C2-C3-O4-H16 -50°; N1-C2-C5-N6 179°; hydrogen bond O4-H···N6 2.13 Å,0.083
5,H11-N1-C2-C3 -179°; N1-C2-C3-O4 65°; C2-C3-O4-H16 -166°; N1-C2-C5-N6 89°; hydrogen bond N10-H···O4 2.15 Å,0.100

## C#CC/C(CC(N)=O)=N\C

conformer,shape,relative energy (eV)
1,C2-C3-C4-C5 87°; C3-C4-C5-C6 88°; C4-C5-C6-N7 69°; C5-C6-N7-H16 -14°,0.000
2,C2-C3-C4-C5 83°; C3-C4-C5-C6 95°; C4-C5-C6-N7 67°; C5-C6-N7-H16 -171°,0.000
3,C2-C3-C4-C5 86°; C3-C4-C5-C6 85°; C4-C5-C6-N7 71°; C5-C6-N7-H16 -14°,0.001
4,C2-C3-C4-C5 -92°; C3-C4-C5-C6 93°; C4-C5-C6-N7 55°; C5-C6-N7-H16 -11°,0.036